**Computed geometry and vibrations (gas phase, Å, at the energy minimum)**

**CP(C)Nc1cnn([C@H](N)OC(F)(F)F)c1, C7H12F3N4OP**

28
CP(C)Nc1cnn([C@H](N)OC(F)(F)F)c1
C 3.1127 -2.2542 -0.8627
P 1.9900 -1.9090 0.5478
C 3.1742 -2.1820 1.9111
N 1.9460 -0.2037 0.5794
C 0.8613 0.5129 0.0702
C 0.8328 1.8899 -0.2465
N -0.3619 2.2693 -0.6835
N -1.0994 1.1520 -0.6705
C -2.4943 1.2253 -0.9534
N -2.7277 2.1382 -1.9987
O -3.1915 1.6423 0.2771
C -3.9592 0.7107 0.8427
F -4.4941 1.2030 1.9435
F -3.2810 -0.4014 1.1635
F -4.9579 0.3132 0.0344
C -0.4119 0.0669 -0.2083
H 2.6209 -1.9702 -1.7922
H 4.0553 -1.7105 -0.7756
H 3.3246 -3.3233 -0.9038
H 4.0712 -1.5708 1.7923
H 2.7011 -1.9420 2.8608
H 3.4686 -3.2313 1.9238
H 2.8181 0.3033 0.5519
H 1.6322 2.6084 -0.1745
H -2.8515 0.2293 -1.2024
H -2.1977 2.9856 -1.8383
H -3.7115 2.3487 -2.0757
H -0.8696 -0.9005 -0.1125

Frequencies (harmonic, cm-1): 9, 18, 20, 45, 65, 90, 97, 178, 201, 213, 217, 233, 240, 292, 294, 335, 343, 358, 393, 432, 454, 487, 528, 612, 626, 648, 668, 676, 691, 722, 726, 768, 777, 828, 840, 842, 867, 873, 880, 923, 967, 970, 1002, 1039, 1133, 1172, 1179, 1222, 1249, 1275, 1315, 1319, 1325, 1332, 1391, 1408, 1423, 1428, 1462, 1464, 1470, 1476, 1483, 1516, 1643, 1650, 3020, 3024, 3108, 3111, 3125, 3125, 3139, 3244, 3280, 3520, 3561, 3625
Zero-point energy: 131.1 kcal/mol
Entropy at 298.15 K (vibrations below 60 cm^-1 counted as 60): 556.9 J/(mol K)
Rotational constants (GHz): 0.850, 0.216, 0.192

**C=C[C@H](Br)O/C=C\OC(F)(F)F, C6H6BrF3O2**

18
C=C[C@H](Br)O/C=C\OC(F)(F)F
C -2.8719 0.1062 -0.9100
C -2.0980 0.2731 -1.9797
C -0.6183 0.1668 -1.9458
Br -0.0706 -1.2532 -3.2378
O -0.1755 -0.1319 -0.6736
C 1.1721 -0.0451 -0.4876
C 1.6933 -0.0256 0.7324
O 0.8611 -0.0554 1.8362
C 1.4857 -0.1393 3.0262
F 2.2229 -1.2454 3.1321
F 2.3047 0.8932 3.2389
F 0.5654 -0.1500 3.9671
H -2.4516 -0.1280 0.0562
H -3.9438 0.2013 -0.9936
H -2.5149 0.5012 -2.9507
H -0.1219 1.0476 -2.3498
H 1.8054 -0.0315 -1.3621
H 2.7558 0.0161 0.9016

Frequencies (harmonic, cm-1): 4, 13, 54, 74, 99, 115, 176, 180, 255, 303, 382, 426, 450, 514, 534, 586, 601, 628, 661, 709, 732, 771, 865, 910, 964, 990, 1010, 1026, 1101, 1159, 1166, 1210, 1246, 1273, 1295, 1321, 1332, 1393, 1432, 1454, 1689, 1766, 3086, 3167, 3197, 3214, 3255, 3264
Zero-point energy: 74.4 kcal/mol
Entropy at 298.15 K (vibrations below 60 cm^-1 counted as 60): 479.0 J/(mol K)
Rotational constants (GHz): 1.411, 0.241, 0.219

**CO/C=C/C=C/c1ccco1, C9H10O2**

21
CO/C=C/C=C/c1ccco1
C 0.7192 0.1622 4.3531
O 1.5313 -0.7467 3.6333
C 1.3169 -0.8019 2.3029
C 0.4250 -0.0987 1.5839
C 0.3178 -0.2730 0.1532
C -0.5537 0.4037 -0.6180
C -0.6781 0.2472 -2.0438
C -1.4965 0.8437 -2.9584
C -1.1628 0.2837 -4.2304
C -0.1695 -0.6075 -3.9959
O 0.1408 -0.6456 -2.6720
H 1.0197 0.0819 5.3918
H -0.3358 -0.0977 4.2517
H 0.8751 1.1830 4.0003
H 1.9794 -1.5177 1.8357
H -0.2354 0.6160 2.0559
H 0.9807 -0.9915 -0.3155
H -1.2255 1.1263 -0.1709
H -2.2428 1.5876 -2.7427
H -1.6009 0.5109 -5.1855
H 0.3953 -1.2659 -4.6287

Frequencies (harmonic, cm-1): 59, 63, 72, 152, 173, 213, 267, 302, 343, 370, 399, 485, 604, 645, 680, 741, 771, 798, 828, 866, 875, 899, 938, 946, 982, 998, 1030, 1102, 1174, 1183, 1184, 1188, 1236, 1246, 1283, 1296, 1324, 1332, 1372, 1426, 1476, 1503, 1515, 1532, 1600, 1679, 1695, 3024, 3092, 3162, 3163, 3172, 3191, 3198, 3257, 3268, 3293
Zero-point energy: 106.7 kcal/mol
Entropy at 298.15 K (vibrations below 60 cm^-1 counted as 60): 426.9 J/(mol K)
Rotational constants (GHz): 5.323, 0.356, 0.334

**CO/C=C\C=C/c1ccco1, C9H10O2**

21
CO/C=C\C=C/c1ccco1
C -2.1460 -3.8731 0.7218
O -1.5449 -2.7705 0.0651
C -0.8097 -1.9762 0.8813
C -0.2747 -0.8166 0.4663
C -0.4568 -0.3064 -0.8732
C 0.0270 0.8447 -1.3890
C 0.8467 1.8528 -0.7667
C 1.3279 3.0283 -1.2708
C 2.0905 3.6406 -0.2315
C 2.0197 2.7979 0.8272
O 1.2689 1.7057 0.5245
H -2.6465 -4.4581 -0.0423
H -1.3925 -4.4896 1.2147
H -2.8771 -3.5349 1.4577
H -0.6693 -2.3390 1.8931
H 0.3082 -0.2611 1.1820
H -1.0548 -0.9220 -1.5321
H -0.2164 1.0760 -2.4178
H 1.1529 3.4011 -2.2646
H 2.6195 4.5758 -0.2660
H 2.4276 2.8245 1.8203

Frequencies (harmonic, cm-1): 35, 49, 60, 92, 156, 175, 195, 272, 358, 379, 532, 546, 605, 685, 699, 742, 771, 783, 792, 825, 878, 901, 932, 938, 960, 994, 1032, 1095, 1109, 1161, 1184, 1185, 1210, 1241, 1256, 1300, 1314, 1389, 1428, 1451, 1485, 1506, 1514, 1536, 1592, 1665, 1690, 3023, 3092, 3158, 3162, 3172, 3190, 3244, 3257, 3268, 3292
Zero-point energy: 106.6 kcal/mol
Entropy at 298.15 K (vibrations below 60 cm^-1 counted as 60): 435.1 J/(mol K)
Rotational constants (GHz): 4.446, 0.420, 0.385